Relaxed molecules: computed positions (Å); atoms in no particular order

Positions:
O1 0.346 -1.771 -1.004
H2 1.670 0.267 2.277
C3 -2.017 1.099 0.512
C4 1.191 -0.066 1.355
H5 -2.892 0.452 0.455
H6 -0.220 -1.038 -0.708
H7 2.437 -1.816 1.630
H8 2.721 -0.974 0.112
H9 -2.539 0.202 -1.891
C10 1.024 -2.292 0.119
C11 -1.636 0.809 -1.840
H12 1.607 -3.139 -0.242
N13 -1.054 0.692 -0.508
H14 -1.897 1.848 -2.083
H15 0.277 2.263 -1.102
H16 0.308 -2.677 0.856
H17 0.177 -0.366 1.623
C18 1.944 -1.294 0.807
H19 -1.572 1.003 1.499
H20 2.057 1.708 0.359
C21 0.170 1.418 -0.425
C22 1.166 1.090 0.399
H23 -0.928 0.439 -2.578
H24 -2.341 2.139 0.376

SMILES: CN(C)/C=C\CCCO

---

Positions:
H1 2.002 -1.833 1.039
H2 -3.850 2.569 -0.346
H3 0.900 -0.063 2.195
H4 3.266 -3.283 -2.272
H5 -3.548 4.160 0.408
O6 -2.179 2.759 0.869
C7 0.283 0.180 1.337
C8 -0.566 1.216 1.471
O9 1.938 -3.868 -0.720
H10 -0.137 -0.467 -0.700
C11 -1.476 1.702 0.419
H12 0.983 -2.346 -1.853
H13 -2.569 3.611 -0.982
C14 -3.096 3.306 -0.082
O15 -1.608 1.256 -0.697
C16 0.475 -0.657 0.171
C17 1.642 -2.491 -1.005
H18 -0.605 1.758 2.405
H19 3.777 -2.820 -0.567
C20 2.974 -3.051 -1.255
C21 1.393 -1.636 0.163

SMILES: COC(=O)/C=C\C=C\[C@H]1CO1

---

Positions:
H1 0.673 -2.028 0.842
H2 0.344 -1.181 -1.984
C3 0.041 0.414 0.309
C4 -0.105 2.828 0.609
C5 -0.731 1.657 0.516
O6 1.204 -2.968 -1.603
O7 1.239 0.330 0.204
O8 -0.777 -0.658 0.246
C9 0.545 -2.013 -1.288
H10 -0.852 -2.668 0.184
H11 0.972 2.876 0.533
H12 -1.805 1.562 0.588
H13 -0.654 3.745 0.763
C14 -0.093 -1.898 0.080

SMILES: C=CC(=O)OCC=O

---

Positions:
C1 -0.961 1.376 3.242
H2 3.622 -3.170 -0.855
H3 -2.376 1.488 4.853
C4 -0.771 1.315 1.865
H5 -0.098 1.372 3.894
H6 0.770 -3.170 -2.409
C7 -2.238 1.443 3.782
H8 1.134 -2.450 -3.990
C9 1.570 -2.828 -3.067
H10 2.038 -2.700 -0.206
C11 0.240 1.736 -1.584
H12 -4.341 1.502 3.341
P13 2.601 -1.516 -2.297
C14 1.329 -0.328 -1.803
C15 -0.612 0.924 -0.898
C16 -1.884 1.319 1.035
H17 0.223 1.265 1.445
H18 -4.012 1.390 0.881
C19 2.945 -2.332 -0.686
C20 -3.170 1.388 1.557
S21 -0.084 -0.722 -0.880
O22 -1.800 1.287 -0.344
C23 -3.342 1.451 2.933
H24 3.437 -1.624 -0.021
C25 1.349 1.010 -2.100
H26 2.212 -3.674 -3.314
H27 2.149 1.455 -2.672
H28 0.070 2.794 -1.707

SMILES: CP(C)c1ccc(Oc2ccccc2)s1

---

Positions:
C1 0.336 1.508 -0.102
H2 0.283 2.590 -0.116
C3 1.695 0.935 -0.405
H4 1.608 0.156 -1.170
H5 -2.700 -0.977 -0.715
H6 3.374 1.680 -0.927
O7 -2.098 -2.707 0.225
H8 -1.155 -2.915 0.254
C9 -0.766 0.794 0.164
C10 -2.177 -1.315 0.186
C11 -0.811 -0.675 0.203
H12 1.886 -0.456 0.884
O13 0.179 -1.390 0.251
O14 2.471 2.000 -0.858
O15 2.314 0.395 0.737
H16 -2.738 -0.931 1.045
H17 -1.702 1.307 0.345

SMILES: O=C(/C=C\C(O)O)CO

---

Positions:
C1 -1.486 -3.235 -3.497
C2 1.270 -0.313 1.574
H3 -0.719 -4.003 -3.573
C4 0.343 0.841 1.252
H5 1.936 3.437 3.774
C6 -1.501 -0.238 -1.158
C7 0.863 3.330 3.913
C8 -1.019 -2.088 -2.646
H9 0.619 3.319 4.969
H10 0.966 -1.194 1.016
C11 0.330 -1.747 -2.576
C12 -1.928 -1.315 -1.923
C13 0.313 1.235 -0.217
Cl14 2.965 0.032 1.127
C15 -0.149 0.101 -1.089
H16 1.815 -0.430 -1.762
H17 -1.720 -2.898 -4.508
C18 0.401 2.052 3.282
H19 1.257 -0.525 2.636
H20 1.055 -2.335 -3.126
H21 0.380 4.173 3.424
H22 -0.359 2.088 -0.315
H23 -2.982 -1.560 -1.960
H24 -0.653 0.538 1.583
O25 -0.183 1.162 3.845
H26 1.309 1.564 -0.512
H27 -2.385 -3.689 -3.084
H28 -2.226 0.349 -0.607
O29 0.725 2.022 1.974
C30 0.761 -0.670 -1.810

SMILES: CC(=O)O[C@H](CCl)Cc1ccc(C)cc1

---

Positions:
C1 0.275 0.360 -0.956
H2 -0.100 1.215 -3.425
O3 2.851 0.242 1.069
H4 -0.002 2.386 -0.560
H5 0.574 2.799 -3.028
H6 -1.148 2.522 -2.860
C7 0.022 -1.610 2.206
H8 -0.235 -0.815 2.922
C9 -1.682 -0.969 0.680
C10 -0.169 2.057 -2.739
H11 0.318 -0.430 -1.699
C12 0.041 1.619 -1.326
N13 -0.260 -1.223 0.832
H14 -0.555 -2.499 2.455
H15 -2.233 -1.868 0.952
C16 2.005 -0.433 0.540
H17 -1.914 -0.718 -0.351
H18 0.373 0.795 1.138
H19 1.079 -1.847 2.328
H20 2.254 -1.387 0.039
H21 -2.027 -0.144 1.322
C22 0.535 -0.057 0.462

SMILES: C/C=C/[C@H](C=O)N(C)C

---

Positions:
H1 -1.221 0.566 -0.177
C2 0.049 1.312 1.397
H3 -0.445 -0.468 -2.336
C4 0.278 -0.024 2.106
H5 1.092 2.099 -2.943
H6 -0.743 1.872 1.891
C7 0.820 0.340 -0.817
C8 1.569 -0.640 -3.037
H9 -3.942 -0.075 3.275
H10 1.704 -1.647 -2.651
O11 -1.124 -1.998 1.951
C12 -0.275 1.113 -0.079
C13 -0.999 -0.831 2.223
H14 2.523 -0.115 -2.957
H15 -0.641 1.982 -2.631
H16 1.740 0.939 -0.776
H17 -3.108 -1.626 3.572
C18 -3.239 -0.798 2.879
H19 0.967 1.898 1.486
H20 1.487 -1.792 1.858
H21 2.307 -0.273 1.517
C22 0.475 0.127 -2.299
H23 1.924 -1.504 -0.554
H24 0.207 -1.634 -0.222
H25 0.040 1.267 -4.084
C26 0.220 1.447 -3.024
C27 1.080 -0.988 -0.099
H28 -3.583 -1.187 1.925
O29 -2.009 -0.087 2.712
H30 -0.429 2.089 -0.538
H31 1.325 -0.723 -4.097
C32 1.366 -0.815 1.390
H33 0.584 0.175 3.138

SMILES: COC(=O)[C@@H]1CC[C@H](C(C)C)CC1